Bond dissociation enthalpies (calculated, gas phase, 298.15 K, ±0.5 kcal/mol)

**CC(=O)C1CCCCC1C=O**

bond	radicals formed	bond dissociation enthalpy (kcal/mol)
C-C	C[C]=O (acetyl radical) + O=CC1[CH]CCCC1	84.4
C-C	CC(=O)C1[CH]CCCC1 + [CH]=O (formyl radical)	84.7
C-C	[CH3] (methyl radical) + O=[C]C1CCCCC1C=O	86.1
C-H	CC(=O)C1CCCC[C]1C=O + [H] (hydrogen atom)	88.8
C-H	CC(=O)C1CCCCC1[C]=O + [H] (hydrogen atom)	90.1
C-H	CC(=O)[C]1CCCCC1C=O + [H] (hydrogen atom)	91.2
C-H	[CH2]C(=O)C1CCCCC1C=O + [H] (hydrogen atom)	98.1
C-H	CC(=O)C1CCC[CH]C1C=O + [H] (hydrogen atom)	99.1
C-H	CC(=O)C1C[CH]CCC1C=O + [H] (hydrogen atom)	99.2
C-H	CC(=O)C1CC[CH]CC1C=O + [H] (hydrogen atom)	99.5
C-H	CC(=O)C1[CH]CCCC1C=O + [H] (hydrogen atom)	99.9

**O=C(O)c1c[nH]c2cc(S)ccc12**

bond	radicals formed	bond dissociation enthalpy (kcal/mol)
S-H	O=C(O)c1c[nH]c2cc([S])ccc12 + [H] (hydrogen atom)	78.6
C-S	O=C(O)c1c[nH]c2c[c]ccc12 + [SH] (sulfanyl radical)	87.8
N-H	O=C(O)C1=C[N]c2cc(S)ccc21 + [H] (hydrogen atom)	92.6
C-O	O=[C]c1c[nH]c2cc(S)ccc12 + [OH] (hydroxyl radical)	109.0
O-H	[O]C(=O)c1c[nH]c2cc(S)ccc12 + [H] (hydrogen atom)	110.0
C-H	O=C(O)c1c[nH]c2cc(S)[c]cc12 + [H] (hydrogen atom)	113.1
C-H	O=C(O)c1c[nH]c2[c]c(S)ccc12 + [H] (hydrogen atom)	114.5
C-H	O=C(O)c1c[nH]c2cc(S)c[c]c12 + [H] (hydrogen atom)	114.8
C-C	O=[C]O + Sc1ccc2[c]c[nH]c2c1	116.7
C-H	O=C(O)c1[c][nH]c2cc(S)ccc12 + [H] (hydrogen atom)	120.5

**CS(=O)(=O)CNCO**

bond	radicals formed	bond dissociation enthalpy (kcal/mol)
C-S	C[S](=O)=O + [CH2]NCO	67.0
C-S	[CH3] (methyl radical) + O=[S](=O)CNCO	67.5
C-N	CS(=O)(=O)C[NH] + [CH2]O	88.5
C-N	[CH2]S(C)(=O)=O + [NH]CO	89.5
C-H	CS(=O)(=O)[CH]NCO + [H] (hydrogen atom)	93.2
C-O	[CH2]NCS(C)(=O)=O + [OH] (hydroxyl radical)	93.7
C-H	CS(=O)(=O)CN[CH]O + [H] (hydrogen atom)	97.2
N-H	CS(=O)(=O)C[N]CO + [H] (hydrogen atom)	97.5
C-H	[CH2]S(=O)(=O)CNCO + [H] (hydrogen atom)	104.8
O-H	CS(=O)(=O)CNC[O] + [H] (hydrogen atom)	107.8

**NCCC(=O)Nc1cccc(C2CC2)c1**

bond	radicals formed	bond dissociation enthalpy (kcal/mol)
C-C	[CH2]N + [CH2]C(=O)Nc1cccc(C2CC2)c1	80.6
C-N	NCC[C]=O + [NH]c1cccc(C2CC2)c1	84.6
C-N	[NH2] (amino radical) + [CH2]CC(=O)Nc1cccc(C2CC2)c1	87.4
C-C	[CH2]CN + O=[C]Nc1cccc(C2CC2)c1	89.4
C-H	N[CH]CC(=O)Nc1cccc(C2CC2)c1 + [H] (hydrogen atom)	91.8
C-H	NC[CH]C(=O)Nc1cccc(C2CC2)c1 + [H] (hydrogen atom)	95.7
C-H	NCCC(=O)Nc1cccc([C]2CC2)c1 + [H] (hydrogen atom)	96.8
N-H	NCCC(=O)[N]c1cccc(C2CC2)c1 + [H] (hydrogen atom)	98.1
N-H	[NH]CCC(=O)Nc1cccc(C2CC2)c1 + [H] (hydrogen atom)	100.6
C-H	NCCC(=O)Nc1cccc(C2[CH]C2)c1 + [H] (hydrogen atom)	106.7
C-N	[NH]C(=O)CCN + [c]1cccc(C2CC2)c1	110.9
C-C	NCCC(=O)Nc1c[c]ccc1 + [CH]1CC1	111.4
C-H	NCCC(=O)Nc1c[c]cc(C2CC2)c1 + [H] (hydrogen atom)	112.2
C-H	NCCC(=O)Nc1[c]ccc(C2CC2)c1 + [H] (hydrogen atom)	113.4
C-H	NCCC(=O)Nc1[c]c(C2CC2)ccc1 + [H] (hydrogen atom)	113.5
C-H	NCCC(=O)Nc1cc[c]c(C2CC2)c1 + [H] (hydrogen atom)	113.5

**CC=C=CC(C)=O**

bond	radicals formed	bond dissociation enthalpy (kcal/mol)
C-C	[CH]=C=CC + C[C]=O (acetyl radical)	75.6
C-C	[CH3] (methyl radical) + [CH]=C=CC(C)=O	78.4
C-H	C[C]=C=CC(C)=O + [H] (hydrogen atom)	84.8
C-C	CC=C=C[C]=O + [CH3] (methyl radical)	85.9
C-H	[CH2]C=C=CC(C)=O + [H] (hydrogen atom)	89.3
C-H	CC=C=[C]C(C)=O + [H] (hydrogen atom)	91.3
C-H	[CH2]C(=O)C=C=CC + [H] (hydrogen atom)	96.5

**Clc1nc(-c2ccccc2)cs1**

bond	radicals formed	bond dissociation enthalpy (kcal/mol)
C-Cl	[Cl] (chlorine atom) + [c]1nc(-c2ccccc2)cs1	93.1
C-H	Clc1nc(-c2[c]cccc2)cs1 + [H] (hydrogen atom)	112.0
C-H	Clc1nc(-c2c[c]ccc2)cs1 + [H] (hydrogen atom)	112.7
C-H	Clc1nc(-c2cc[c]cc2)cs1 + [H] (hydrogen atom)	113.0
C-H	Clc1nc(-c2ccccc2)[c]s1 + [H] (hydrogen atom)	117.8
C-C	Clc1n[c]cs1 + [c]1ccccc1 (phenyl radical)	121.8